# Calculated bond strengths (isolated molecules, 298.15 K, from a machine-learned potential, ±0.02 eV)

## C=C(C)CC[N+](C)(C)[O-]

| bond | radicals formed | bond dissociation enthalpy (eV) |
| --- | --- | --- |
| C-C | C=[C]CC[N+](C)(C)[O-] + [CH3] | 4.312 |
| C-C | C=[C]C + [CH2]C[N+](C)(C)[O-] | 4.252 |
| C-C | [CH2]C(=C)C + [CH2][N+](C)(C)[O-] | 3.349 |
| C-H | [CH]=C(C)CC[N+](C)(C)[O-] + [H] | 4.835 |
| C-H | [CH2]C(=C)CC[N+](C)(C)[O-] + [H] | 3.829 |
| C-H | C=C(C)[CH]C[N+](C)(C)[O-] + [H] | 3.757 |
| C-H | C=C(C)C[CH][N+](C)(C)[O-] + [H] | 4.322 |
| C-H | [CH2][N+](C)([O-])CCC(=C)C + [H] | 4.413 |

## CC#CCC[N+](C)(C)[O-]

| bond | radicals formed | bond dissociation enthalpy (eV) |
| --- | --- | --- |
| C-C | [CH3] + [C]#CCC[N+](C)(C)[O-] | 5.430 |
| C-C | [C]#CC + [CH2]C[N+](C)(C)[O-] | 5.381 |
| C-C | [CH2]C#CC + [CH2][N+](C)(C)[O-] | 3.435 |
| C-H | [CH2]C#CCC[N+](C)(C)[O-] + [H] | 3.937 |
| C-H | CC#C[CH]C[N+](C)(C)[O-] + [H] | 3.820 |
| C-H | CC#CC[CH][N+](C)(C)[O-] + [H] | 4.386 |
| C-H | [CH2][N+](C)([O-])CCC#CC + [H] | 4.416 |

## CC(=O)CC[N+](C)(C)[O-]

| bond | radicals formed | bond dissociation enthalpy (eV) |
| --- | --- | --- |
| C-C | [CH3] + C[N+](C)([O-])CC[C]=O | 3.734 |
| C-C | C[C]=O + [CH2]C[N+](C)(C)[O-] | 3.701 |
| C-C | [CH2]C(C)=O + [CH2][N+](C)(C)[O-] | 3.772 |
| C-H | [CH2]C(=O)CC[N+](C)(C)[O-] + [H] | 4.186 |
| C-H | CC(=O)[CH]C[N+](C)(C)[O-] + [H] | 4.045 |
| C-H | CC(=O)C[CH][N+](C)(C)[O-] + [H] | 4.377 |
| C-H | [CH2][N+](C)([O-])CCC(C)=O + [H] | 4.425 |

## CCC[N+](C)(C)[O-]

| bond | radicals formed | bond dissociation enthalpy (eV) |
| --- | --- | --- |
| C-C | [CH3] + [CH2]C[N+](C)(C)[O-] | 3.870 |
| C-C | [CH2]C + [CH2][N+](C)(C)[O-] | 3.892 |
| C-H | [CH2]CC[N+](C)(C)[O-] + [H] | 4.387 |
| C-H | C[CH]C[N+](C)(C)[O-] + [H] | 4.244 |
| C-H | CC[CH][N+](C)(C)[O-] + [H] | 4.332 |
| C-H | [CH2][N+](C)([O-])CCC + [H] | 4.403 |

## CC[N+](C)(C)[O-]

| bond | radicals formed | bond dissociation enthalpy (eV) |
| --- | --- | --- |
| C-C | [CH3] + [CH2][N+](C)(C)[O-] | 3.948 |
| C-H | [CH2]C[N+](C)(C)[O-] + [H] | 4.405 |
| C-H | C[CH][N+](C)(C)[O-] + [H] | 4.330 |
| C-H | [CH2][N+](C)([O-])CC + [H] | 4.402 |

## CN(C)CC[N+](C)(C)[O-]

| bond | radicals formed | bond dissociation enthalpy (eV) |
| --- | --- | --- |
| C-N | [CH3] + C[N]CC[N+](C)(C)[O-] | 3.337 |
| C-N | C[N]C + [CH2]C[N+](C)(C)[O-] | 3.441 |
| C-C | [CH2]N(C)C + [CH2][N+](C)(C)[O-] | 3.573 |
| C-H | [CH2]N(C)CC[N+](C)(C)[O-] + [H] | 3.998 |
| C-H | CN(C)[CH]C[N+](C)(C)[O-] + [H] | 3.957 |
| C-H | CN(C)C[CH][N+](C)(C)[O-] + [H] | 4.358 |
| C-H | [CH2][N+](C)([O-])CCN(C)C + [H] | 4.407 |

## COCC[N+](C)(C)[O-]

| bond | radicals formed | bond dissociation enthalpy (eV) |
| --- | --- | --- |
| C-O | [CH3] + C[N+](C)([O-])CC[O] | 3.574 |
| C-O | C[O] + [CH2]C[N+](C)(C)[O-] | 3.737 |
| C-C | [CH2]OC + [CH2][N+](C)(C)[O-] | 3.824 |
| C-H | [CH2]OCC[N+](C)(C)[O-] + [H] | 4.178 |
| C-H | CO[CH]C[N+](C)(C)[O-] + [H] | 4.089 |
| C-H | COC[CH][N+](C)(C)[O-] + [H] | 4.387 |
| C-H | [CH2][N+](C)([O-])CCOC + [H] | 4.428 |

## CS(=O)CC[N+](C)(C)[O-]

| bond | radicals formed | bond dissociation enthalpy (eV) |
| --- | --- | --- |
| C-S | [CH3] + C[N+](C)([O-])CC[S]=O | 2.382 |
| C-S | C[S]=O + [CH2]C[N+](C)(C)[O-] | 2.390 |
| C-C | [CH2]S(C)=O + [CH2][N+](C)(C)[O-] | 3.980 |
| C-H | [CH2]S(=O)CC[N+](C)(C)[O-] + [H] | 4.409 |
| C-H | CS(=O)[CH]C[N+](C)(C)[O-] + [H] | 4.256 |
| C-H | CS(=O)C[CH][N+](C)(C)[O-] + [H] | 4.286 |
| C-H | [CH2][N+](C)([O-])CCS(C)=O + [H] | 4.465 |